Calculated acidities (isolated molecules, 298.15 K, machine-learned potential, ±2 kJ/mol):

C=CC(OC)OC(=O)CC(F)(F)F

ion formed: atom, deprotonation enthalpy (kJ/mol)
- C=CC(OC)OC(=O)[CH-]C(F)(F)F: C, 1446

C=CCNC(=O)CC(N)=O

- C=CC[N-]C(=O)CC(N)=O: N, 1449
- C=CCNC(=O)CC([NH-])=O: N, 1452
- C=CCNC(=O)[CH-]C(N)=O: C, 1454

Nc1ccc(C(O)C=CC(=O)C(F)(F)F)cc1

- [NH-]c1ccc(C(O)C=CC(=O)C(F)(F)F)cc1: N, 1477

COc1ccc(NC(Cl)C(=O)O)cc1

- COc1ccc(NC(Cl)C(=O)[O-])cc1: O, 1371
- COc1ccc(N[C-](Cl)C(=O)O)cc1: C, 1492

c1ccc(NCc2cnccn2)nc1

- c1ccc([N-]Cc2cnccn2)nc1: N, 1479